Computed positions (Å) and forces (eV/Å, ±0.009), distorted molecules. Atoms in the order of the SMILES, hydrogens last

COC(=O)N[C@@H](Cc1ccccc1)C(=O)O

Energy above the relaxed shape: 2.11 eV

atom x y z Fx Fy Fz
C1 -2.64 3.21 -1.38 -6.26 0.96 -1.66
O2 -2.44 2.03 -0.77 -1.09 -0.70 3.77
C3 -1.67 1.22 -1.36 1.13 -4.63 2.30
O4 -1.21 1.33 -2.43 1.58 0.97 -3.93
N5 -1.41 0.08 -0.58 -1.28 1.77 0.05
C6 -0.69 -1.02 -1.06 0.50 -1.21 -3.01
C7 0.81 -0.77 -1.14 1.40 0.69 -1.00
C8 1.44 -0.48 0.16 0.52 1.92 4.13
C9 1.97 -1.44 1.06 -1.90 -0.31 -3.93
C10 2.37 -1.20 2.31 0.95 2.51 1.13
C11 2.39 0.13 2.78 -1.58 -1.21 -1.45
C12 1.79 1.12 2.01 1.63 0.37 2.60
C13 1.38 0.86 0.77 -0.83 -1.65 -4.14
C14 -0.93 -2.26 -0.30 -4.17 0.97 6.21
O15 -1.66 -2.23 0.76 2.35 -0.18 -3.48
O16 -0.39 -3.35 -0.71 0.34 -3.85 0.90
H17 -3.37 3.82 -0.78 1.45 -0.36 -0.14
H18 -1.80 3.64 -1.70 3.17 2.03 -0.76
H19 -3.27 3.01 -2.29 0.75 0.34 0.45
H20 -1.92 -0.02 0.27 -0.14 -0.28 0.43
H21 -1.01 -1.39 -2.11 0.31 1.15 1.10
H22 1.02 0.12 -1.78 -0.47 -0.86 0.14
H23 1.30 -1.65 -1.57 -0.12 0.13 -0.19
H24 1.95 -2.43 0.67 0.28 -0.74 0.07
H25 2.79 -1.97 2.87 0.53 -1.19 1.10
H26 2.66 0.33 3.76 0.76 0.38 1.71
H27 1.78 2.11 2.46 -0.24 -0.06 -0.52
H28 1.05 1.65 0.11 -0.24 0.06 0.19
H29 -0.65 -4.14 -0.04 0.68 2.96 -2.10

O=C(CS)O/N=C\Cc1ccccc1

Energy above the relaxed shape: 0.40 eV

atom x y z Fx Fy Fz
O1 1.37 3.15 2.11 -1.22 1.79 1.62
C2 1.84 2.47 1.29 0.06 -2.57 -1.90
C3 3.26 2.05 1.23 1.60 1.61 -0.86
S4 3.59 0.44 1.89 0.09 -0.35 0.47
O5 0.97 1.87 0.35 0.15 0.66 0.56
N6 1.61 1.07 -0.61 -0.10 -0.38 -0.53
C7 0.76 0.56 -1.43 -0.20 1.14 1.19
C8 -0.72 0.72 -1.43 0.01 2.36 0.78
C9 -1.32 -0.47 -0.79 -0.50 -0.45 2.01
C10 -1.21 -0.67 0.62 -0.99 -0.46 -1.07
C11 -1.86 -1.78 1.20 1.46 1.16 0.52
C12 -2.51 -2.71 0.43 -1.35 -1.61 -0.47
C13 -2.65 -2.52 -0.95 0.78 0.77 1.10
C14 -2.06 -1.38 -1.51 -0.30 -0.97 -1.30
H15 3.67 2.14 0.19 -0.35 -0.15 0.75
H16 3.81 2.80 1.85 -0.38 -0.74 -0.35
H17 3.10 -0.22 0.84 -0.11 -0.19 -0.22
H18 1.18 -0.06 -2.17 0.79 -0.79 -0.87
H19 -0.99 1.68 -0.86 0.39 -1.54 -0.86
H20 -1.06 0.85 -2.45 -0.05 -0.18 -0.05
H21 -0.71 0.07 1.22 0.22 0.03 0.18
H22 -1.75 -1.92 2.27 -0.19 -0.02 -0.21
H23 -2.97 -3.61 0.90 0.50 0.91 -0.42
H24 -3.14 -3.25 -1.57 -0.23 -0.17 -0.22
H25 -2.13 -1.25 -2.58 -0.07 0.13 0.15